Distorted molecules, calculated forces (eV/Å, ±0.009) and positions (Å). Atoms in the order of the SMILES, hydrogens last

O=C=C/C=C/Br

Energy above the relaxed shape: 4.770 eV

atom Fx Fy Fz x y z
O1 5.164 -4.123 -7.201 -2.876 0.909 1.576
C2 -12.770 7.464 12.706 -2.009 0.311 0.543
C3 9.186 -5.413 -9.300 -0.993 -0.015 0.037
C4 -3.932 3.788 6.678 0.535 -0.003 0.162
C5 3.589 0.799 1.541 1.418 -0.414 -0.661
Br6 -1.435 -0.382 -0.646 3.311 -0.131 -0.165
H7 0.486 1.298 2.583 -1.283 -0.571 -1.057
H8 -0.057 -1.932 -3.390 0.760 0.596 1.265
H9 -0.231 -1.499 -2.971 1.215 -0.849 -1.543

C=C[C@@H](O/C=C\C(N)=O)N(C)C

Energy above the relaxed shape: 6.549 eV

atom Fx Fy Fz x y z
C1 0.006 3.390 0.084 1.832 -0.503 -1.785
C2 -0.095 -0.847 -2.590 1.576 -1.304 -0.780
C3 0.092 2.047 11.303 0.589 -1.023 0.150
O4 -1.272 -4.546 -1.711 0.156 0.457 0.270
C5 1.405 -0.126 -0.353 0.937 1.301 0.897
C6 4.901 3.640 1.714 0.655 2.571 0.723
C7 -0.906 -24.399 -0.060 -0.184 3.387 -0.176
N8 2.563 -4.145 1.321 -1.056 2.543 -0.880
O9 -0.993 23.982 0.554 -0.245 4.423 -0.100
N10 -1.053 0.485 -5.514 -0.434 -1.975 0.573
C11 9.929 8.582 2.055 -1.300 -1.798 1.698
C12 -1.691 0.385 -2.278 -1.298 -1.985 -0.660
H13 -0.285 -1.622 0.011 1.567 0.597 -1.811
H14 1.391 -0.586 -1.386 2.530 -0.779 -2.492
H15 0.093 -0.833 0.367 2.008 -2.272 -0.812
H16 -1.249 -0.080 -2.763 1.263 -1.026 1.321
H17 -1.018 0.114 0.006 1.883 0.940 1.357
H18 -2.103 -1.587 -0.483 1.518 3.286 1.144
H19 -3.070 1.611 -1.867 -1.783 2.953 -1.306
H20 0.280 3.362 -0.543 -1.087 1.464 -0.681
H21 -6.115 -7.674 1.352 -1.884 -2.472 1.887
H22 -0.676 0.704 -0.611 -1.752 -0.833 1.798
H23 -1.834 -0.560 -1.745 -0.512 -1.703 2.628
H24 1.885 -2.456 0.737 -2.010 -0.964 -0.822
H25 1.030 1.151 0.201 -2.026 -2.866 -0.680
H26 -1.220 0.004 2.197 -0.655 -2.042 -1.653

CC(=O)Oc1ccc(Br)[nH]1

Energy above the relaxed shape: 4.940 eV

atom Fx Fy Fz x y z
C1 3.139 0.418 -10.959 -1.913 -2.392 -0.447
C2 -2.022 -2.307 -9.148 -0.958 -1.245 -0.662
O3 -0.500 -1.330 -0.148 -0.513 -0.824 -1.729
O4 2.361 4.641 10.861 -0.719 -0.718 0.375
C5 1.557 1.779 -8.193 0.213 0.270 0.637
C6 2.112 2.182 -1.516 0.577 1.107 1.579
C7 -4.005 -6.071 -8.603 1.520 2.160 1.294
C8 -3.021 -1.048 4.270 1.718 1.925 -0.171
Br9 1.694 1.220 -1.717 2.897 2.755 -1.183
N10 0.028 0.226 5.749 0.858 0.967 -0.662
H11 -6.810 2.477 2.573 -2.768 -2.147 -0.146
H12 0.970 1.274 3.552 -2.121 -2.942 -1.583
H13 3.119 -4.860 4.688 -1.449 -2.892 0.207
H14 -1.947 -1.220 6.881 0.329 0.845 2.455
H15 3.232 3.365 3.576 2.106 2.715 1.813
H16 0.090 -0.747 -1.864 0.839 0.511 -1.516

C=CO[C@@H](/C=C/C=O)CC(=O)O

Energy above the relaxed shape: 5.994 eV

atom Fx Fy Fz x y z
C1 -1.963 7.783 -6.046 -0.899 2.274 -1.337
C2 1.376 -2.406 9.836 -0.856 2.537 -0.139
O3 -0.338 2.968 -0.956 -0.644 1.323 0.832
C4 0.783 1.403 -7.539 -0.653 0.092 0.270
C5 4.682 9.871 2.399 0.643 -0.419 -0.347
C6 -5.063 1.205 3.223 1.859 0.394 -0.346
C7 -8.505 -7.833 -2.584 3.063 0.012 -0.944
O8 9.426 5.346 -0.338 4.054 0.490 -1.094
C9 -4.702 -5.451 10.378 -0.764 -0.862 1.203
C10 3.157 0.844 3.507 -1.290 -2.256 0.876
O11 -1.139 -1.532 -3.571 -1.290 -2.696 -0.198
O12 -0.903 -0.596 -2.025 -1.427 -3.057 2.015
H13 0.642 -4.104 -2.352 -0.766 1.619 -2.052
H14 0.741 -2.775 1.933 -1.146 3.354 -2.004
H15 -0.461 -0.494 -2.171 -0.822 3.327 0.674
H16 1.552 0.750 1.934 -1.486 -0.100 -0.601
H17 -0.220 -5.777 -4.177 0.684 -1.105 -1.000
H18 -0.390 -1.624 -0.521 1.893 1.416 0.175
H19 0.512 0.450 0.820 2.807 -0.957 -1.584
H20 -0.496 0.070 -2.092 -0.036 -0.926 2.106
H21 0.831 0.326 -0.664 -1.672 -0.618 1.887
H22 0.480 1.577 1.002 -1.672 -3.946 1.599

C#C/C=C/C=C/C=C\c1ccc([N+](=O)[O-])cc1

Energy above the relaxed shape: 0.577 eV

atom Fx Fy Fz x y z
C1 -1.536 -0.973 2.606 -0.645 0.111 6.676
C2 1.162 0.730 -1.586 0.040 0.434 5.751
C3 -1.574 -0.799 1.168 0.856 0.860 4.633
C4 0.189 -0.354 -0.957 0.457 0.652 3.374
C5 1.409 1.514 1.857 1.281 1.005 2.243
C6 0.663 0.094 -2.336 0.928 0.825 0.987
C7 0.056 0.228 -1.470 1.771 1.250 -0.135
C8 2.037 1.586 2.476 1.533 1.020 -1.501
C9 -1.003 -2.221 0.177 0.489 0.229 -2.063
C10 2.082 0.906 1.572 -0.135 0.639 -3.258
C11 -2.027 -1.962 -0.800 -1.098 -0.081 -3.837
C12 0.096 -0.892 0.945 -1.503 -1.276 -3.247
N13 0.489 1.440 -0.617 -2.574 -2.127 -3.854
O14 0.138 -0.059 0.229 -2.893 -3.179 -3.340
O15 -0.138 -0.380 0.146 -3.065 -1.655 -4.878
C16 -0.239 -0.617 -0.200 -0.908 -1.753 -2.078
C17 0.016 2.138 -0.920 0.116 -1.047 -1.482
H18 0.842 0.563 -1.522 -1.210 -0.222 7.577
H19 0.707 0.366 -0.051 1.775 1.327 4.882
H20 0.178 0.208 0.469 -0.472 0.137 3.114
H21 -1.068 -0.898 -0.267 2.234 1.579 2.466
H22 -0.612 -0.348 0.026 0.003 0.362 0.730
H23 -0.891 -0.763 -0.360 2.648 1.898 0.135
H24 -0.745 -0.428 0.476 2.246 1.527 -2.191
H25 -0.135 0.353 -0.369 0.244 1.550 -3.674
H26 -0.150 0.462 -0.566 -1.589 0.170 -4.745
H27 -0.059 0.209 -0.135 -1.214 -2.713 -1.673
H28 0.113 -0.103 0.005 0.603 -1.396 -0.588

C[Si](C)(C)[C@@H]1C(=O)N[C@H]1CO

Energy above the relaxed shape: 1.223 eV

atom Fx Fy Fz x y z
C1 -3.318 2.247 -1.018 1.409 1.953 0.677
Si2 -0.871 0.099 1.667 -0.253 1.078 0.611
C3 2.921 1.583 -1.292 -1.738 2.246 0.358
C4 -2.991 0.662 -0.440 -0.487 0.167 2.301
C5 1.064 3.218 -2.209 -0.281 -0.237 -0.691
C6 0.172 -2.096 1.844 -1.366 -1.201 -0.655
O7 -1.805 0.394 -0.435 -2.537 -1.180 -0.472
N8 1.134 -1.084 -0.027 -0.487 -2.271 -0.549
C9 -0.203 -3.271 -0.002 0.730 -1.318 -0.555
C10 -2.876 -0.441 1.517 1.674 -1.677 -1.727
O11 -1.645 -0.975 -1.168 0.975 -1.687 -2.916
H12 -0.169 0.316 0.161 1.414 2.678 1.479
H13 -0.017 0.215 -0.142 1.616 2.469 -0.255
H14 3.194 -2.865 0.727 2.171 1.342 0.853
H15 -1.518 -0.729 -0.082 -2.610 1.673 0.371
H16 -0.261 -0.181 -0.483 -1.708 2.974 1.189
H17 -0.472 -0.971 1.931 -1.601 2.810 -0.662
H18 0.384 -0.254 -0.303 -0.568 0.893 3.131
H19 1.417 1.001 -0.526 -1.491 -0.413 2.380
H20 1.377 -0.836 0.385 0.231 -0.567 2.509
H21 0.105 -0.198 0.654 -0.238 0.253 -1.697
H22 -0.054 1.657 -0.630 -0.593 -3.230 -0.127
H23 0.156 0.461 -0.031 1.232 -1.438 0.407
H24 0.509 -0.656 0.047 2.141 -2.610 -1.492
H25 2.302 1.877 -0.278 2.334 -0.905 -1.795
H26 1.467 0.824 0.134 0.147 -2.238 -2.827

OC/C=C/[C@@H](O)OC(F)(F)F

Energy above the relaxed shape: 1.579 eV

atom Fx Fy Fz x y z
O1 -0.038 0.015 0.032 3.194 1.565 -1.158
C2 0.035 -0.048 -0.042 2.399 1.695 0.012
C3 0.008 0.010 0.012 0.984 1.281 -0.237
C4 0.004 0.131 0.099 0.398 0.290 0.431
C5 1.008 1.116 -0.398 -1.004 -0.158 0.194
O6 -0.010 -0.042 0.101 -1.547 0.496 -0.892
O7 0.628 2.660 0.379 -0.925 -1.589 -0.052
C8 -0.067 -9.872 -3.031 -2.019 -2.043 0.416
F9 -0.261 1.625 1.908 -2.140 -2.339 1.655
F10 -1.082 2.130 0.206 -3.146 -1.765 -0.149
F11 -0.150 2.085 0.750 -1.889 -3.521 -0.126
H12 0.014 -0.011 -0.010 3.129 0.655 -1.455
H13 -0.003 0.005 -0.005 2.820 1.119 0.842
H14 -0.015 0.010 0.009 2.446 2.750 0.276
H15 -0.010 0.013 -0.005 0.445 1.802 -1.017
H16 -0.005 -0.005 -0.006 0.927 -0.253 1.205
H17 -0.005 0.121 0.086 -1.615 -0.024 1.091
H18 -0.053 0.058 -0.086 -2.481 0.282 -0.945

O=P(O)(O)O/C=C\Oc1ccccc1

Energy above the relaxed shape: 1.342 eV

atom Fx Fy Fz x y z
O1 -1.478 0.044 0.518 -0.120 0.917 -2.453
P2 1.896 2.233 1.576 1.296 0.694 -2.471
O3 2.902 -1.701 0.617 1.933 0.949 -3.840
O4 0.215 -1.428 1.000 1.906 -0.654 -2.055
O5 -2.138 -0.547 -0.472 2.219 1.787 -1.568
C6 1.204 -3.339 -1.004 1.580 2.287 -0.419
C7 -2.503 2.790 3.783 1.135 1.452 0.512
O8 3.059 -1.416 -1.679 0.977 0.132 0.529
C9 -3.336 0.192 0.251 -0.144 -0.480 0.902
C10 2.839 1.194 -0.338 -0.098 -1.593 1.752
C11 -1.047 -0.464 0.278 -1.227 -2.202 2.154
C12 -2.161 -3.761 2.883 -2.447 -1.690 1.758
C13 -2.137 2.596 -2.742 -2.495 -0.616 1.003
C14 2.571 -0.902 1.396 -1.405 0.013 0.457
H15 -2.044 1.441 -2.113 1.374 1.354 -4.428
H16 -0.035 0.488 -1.101 1.825 -0.866 -1.092
H17 0.131 1.831 0.299 1.709 3.294 -0.242
H18 0.787 -0.374 -1.969 0.713 1.897 1.506
H19 -0.539 0.030 -0.444 0.881 -1.885 2.168
H20 -0.092 -0.744 0.558 -1.148 -3.035 2.798
H21 2.160 0.887 -0.651 -3.452 -2.174 2.110
H22 0.084 0.329 -0.046 -3.487 -0.297 0.705
H23 -0.341 0.616 -0.600 -1.405 0.852 -0.186